Conformers (calculated, isolated molecules, atoms numbered as in the SMILES, hydrogens last, from a machine-learned potential, ±0.1 kcal/mol)

**CC(=O)OCN(C)/C=C\CC#N**

conformer  shape                                                                                         energy above the lowest (kcal/mol)
1          C1-C2-O4-C5 178°; C2-O4-C5-N6 -81°; O4-C5-N6-C7 111°; C5-N6-C8-C9 26°; C8-C9-C10-C11 -95°     0.00
2          C1-C2-O4-C5 -177°; C2-O4-C5-N6 -160°; O4-C5-N6-C7 -73°; C5-N6-C8-C9 1°; C8-C9-C10-C11 -97°    0.33
3          C1-C2-O4-C5 -179°; C2-O4-C5-N6 180°; O4-C5-N6-C7 73°; C5-N6-C8-C9 158°; C8-C9-C10-C11 86°     0.85
4          C1-C2-O4-C5 -175°; C2-O4-C5-N6 80°; O4-C5-N6-C7 -111°; C5-N6-C8-C9 -29°; C8-C9-C10-C11 -138°  0.89
5          C1-C2-O4-C5 -179°; C2-O4-C5-N6 179°; O4-C5-N6-C7 72°; C5-N6-C8-C9 156°; C8-C9-C10-C11 -129°   1.61

**CC(C)(C)CSCC(F)(F)F**

conformer  shape                                                                    energy above the lowest (kcal/mol)
1          C1-C2-C5-S6 62°; C2-C5-S6-C7 -96°; C5-S6-C7-C8 -85°; S6-C7-C8-F9 -59°    0.00
2          C1-C2-C5-S6 -63°; C2-C5-S6-C7 172°; C5-S6-C7-C8 83°; S6-C7-C8-F9 60°     0.18
3          C1-C2-C5-S6 175°; C2-C5-S6-C7 166°; C5-S6-C7-C8 -87°; S6-C7-C8-F9 -60°   0.32
4          C1-C2-C5-S6 -67°; C2-C5-S6-C7 143°; C5-S6-C7-C8 -85°; S6-C7-C8-F9 -179°  0.51
5          C1-C2-C5-S6 179°; C2-C5-S6-C7 -98°; C5-S6-C7-C8 179°; S6-C7-C8-F9 59°    1.97